## Conformers, computed (isolated molecules, atoms numbered as in the SMILES, hydrogens last, ±0.4 kJ/mol)

### C=CO[C@H](F)/C=C\c1cccs1

{"conformer": "1", "shape": "C1-C2-O3-C4 11°; C2-O3-C4-F5 -75°; O3-C4-C6-C7 -152°; C6-C7-C8-C9 -33°", "relative_energy_kj_per_mol": 0.00}
{"conformer": "2", "shape": "C1-C2-O3-C4 174°; C2-O3-C4-F5 -71°; O3-C4-C6-C7 -153°; C6-C7-C8-C9 -32°", "relative_energy_kj_per_mol": 2.59}
{"conformer": "3", "shape": "C1-C2-O3-C4 -172°; C2-O3-C4-F5 -73°; O3-C4-C6-C7 -94°; C6-C7-C8-C9 33°", "relative_energy_kj_per_mol": 2.72}

### C=CO[C@H](F)/C=C\c1ccncc1

{"conformer": "1", "shape": "C1-C2-O3-C4 10°; C2-O3-C4-F5 -74°; O3-C4-C6-C7 -102°; C6-C7-C8-C9 -143°", "relative_energy_kj_per_mol": 0.00}
{"conformer": "2", "shape": "C1-C2-O3-C4 -179°; C2-O3-C4-F5 -72°; O3-C4-C6-C7 -101°; C6-C7-C8-C9 -142°", "relative_energy_kj_per_mol": 2.34}
{"conformer": "3", "shape": "C1-C2-O3-C4 178°; C2-O3-C4-F5 -71°; O3-C4-C6-C7 -148°; C6-C7-C8-C9 142°", "relative_energy_kj_per_mol": 2.48}

### C=CO[C@H](N)/C=C/C(=O)OC

{"conformer": "1", "shape": "C1-C2-O3-C4 -2°; C2-O3-C4-N5 -75°; O3-C4-N5-H16 -62°; O3-C4-C6-C7 -1°; C6-C7-C8-O9 -179°", "relative_energy_kj_per_mol": 0.00}
{"conformer": "2", "shape": "C1-C2-O3-C4 -4°; C2-O3-C4-N5 -73°; O3-C4-N5-H16 -59°; O3-C4-C6-C7 142°; C6-C7-C8-O9 175°", "relative_energy_kj_per_mol": 0.43}
{"conformer": "3", "shape": "C1-C2-O3-C4 -9°; C2-O3-C4-N5 -156°; O3-C4-N5-H16 -62°; O3-C4-C6-C7 5°; C6-C7-C8-O9 -178°", "relative_energy_kj_per_mol": 0.99}
{"conformer": "4", "shape": "C1-C2-O3-C4 -3°; C2-O3-C4-N5 -158°; O3-C4-N5-H16 61°; O3-C4-C6-C7 143°; C6-C7-C8-O9 179°", "relative_energy_kj_per_mol": 1.78}
{"conformer": "5", "shape": "C1-C2-O3-C4 154°; C2-O3-C4-N5 -71°; O3-C4-N5-H16 -56°; O3-C4-C6-C7 142°; C6-C7-C8-O9 -3°", "relative_energy_kj_per_mol": 3.02}

### C=CO[C@H](N)/C=C\C(=O)OC

{"conformer": "1", "shape": "C1-C2-O3-C4 2°; C2-O3-C4-N5 -161°; O3-C4-N5-H16 -56°; O3-C4-C6-C7 -131°; C6-C7-C8-O9 7°", "relative_energy_kj_per_mol": 0.00}
{"conformer": "2", "shape": "C1-C2-O3-C4 -172°; C2-O3-C4-N5 -65°; O3-C4-N5-H16 167°; O3-C4-C6-C7 -161°; C6-C7-C8-O9 -10°", "relative_energy_kj_per_mol": 2.47}
{"conformer": "3", "shape": "C1-C2-O3-C4 -3°; C2-O3-C4-N5 -77°; O3-C4-N5-H16 -56°; O3-C4-C6-C7 -121°; C6-C7-C8-O9 2°", "relative_energy_kj_per_mol": 3.24}
{"conformer": "4", "shape": "C1-C2-O3-C4 156°; C2-O3-C4-N5 -81°; O3-C4-N5-H16 -52°; O3-C4-C6-C7 -105°; C6-C7-C8-O9 2°", "relative_energy_kj_per_mol": 7.07}
{"conformer": "5", "shape": "C1-C2-O3-C4 0°; C2-O3-C4-N5 -162°; O3-C4-N5-H16 60°; O3-C4-C6-C7 -131°; C6-C7-C8-O9 178°", "relative_energy_kj_per_mol": 7.36}